Enthalpies of homolysis, computed (gas phase, 298.15 K, ±0.02 eV)

CN(C)C1C=CC1:

bond: radicals formed | enthalpy of homolysis (eV)
C-N: [CH3] + C[N]C1C=CC1 | 3.412
C-N: C[N]C + [CH]1C=CC1 | 3.106
C-H: [CH2]N(C)C1C=CC1 + [H] | 3.991
C-H: CN(C)[C]1C=CC1 + [H] | 3.613
C-H: CN(C)C1[C]=CC1 + [H] | 4.804
C-H: CN(C)C1C=[C]C1 + [H] | 4.822
C-H: CN(C)C1[CH]C=C1 + [H] | 3.954

CON1CC1CC(C)=O:

C-O: [CH3] + CC(=O)CC1CN1[O] | 2.902
N-O: C[O] + CC(=O)CC1C[N]1 | 2.362
C-C: CON1[CH]C1 + [CH2]C(C)=O | 3.975
C-C: [CH2]C1CN1OC + C[C]=O | 3.530
C-C: CON1CC1C[C]=O + [CH3] | 3.694
C-H: [CH2]ON1CC1CC(C)=O + [H] | 4.253
C-H: CON1[CH]C1CC(C)=O + [H] | 4.549
C-H: CON1C[C]1CC(C)=O + [H] | 4.517
C-H: CON1CC1[CH]C(C)=O + [H] | 3.915
C-H: [CH2]C(=O)CC1CN1OC + [H] | 4.187

NC(=O)CC(S)C(=O)O:

C-N: [NH2] + O=[C]CC(S)C(=O)O | 4.333
C-C: N[C]=O + [CH2]C(S)C(=O)O | 3.794
C-C: [CH2]C(N)=O + O=C(O)[CH]S | 3.102
C-S: NC(=O)C[CH]C(=O)O + [SH] | 2.853
C-C: NC(=O)C[CH]S + O=[C]O | 3.698
C-O: NC(=O)CC(S)[C]=O + [OH] | 4.776
N-H: [NH]C(=O)CC(S)C(=O)O + [H] | 4.885
C-H: NC(=O)[CH]C(S)C(=O)O + [H] | 4.124
C-H: NC(=O)C[C](S)C(=O)O + [H] | 3.611
S-H: NC(=O)CC([S])C(=O)O + [H] | 3.804
O-H: NC(=O)CC(S)C([O])=O + [H] | 4.652

CC(=O)C(O)CC(=O)O:

C-C: [CH3] + O=[C]C(O)CC(=O)O | 3.762
C-C: C[C]=O + O=C(O)C[CH]O | 3.453
C-O: CC(=O)[CH]CC(=O)O + [OH] | 3.878
C-C: CC(=O)[CH]O + [CH2]C(=O)O | 2.960
C-C: [CH2]C(O)C(C)=O + O=[C]O | 4.046
C-O: CC(=O)C(O)C[C]=O + [OH] | 4.794
C-H: [CH2]C(=O)C(O)CC(=O)O + [H] | 4.157
C-H: CC(=O)[C](O)CC(=O)O + [H] | 3.520
O-H: CC(=O)C([O])CC(=O)O + [H] | 4.624
C-H: CC(=O)C(O)[CH]C(=O)O + [H] | 4.112
O-H: CC(=O)C(O)CC([O])=O + [H] | 4.810

O=CCC(O)CCO:

C-C: [CH]=O + [CH2]C(O)CCO | 3.719
C-C: [CH2]C=O + O[CH]CCO | 3.459
C-O: O=CC[CH]CCO + [OH] | 4.166
C-C: O=CC[CH]O + [CH2]CO | 3.811
C-C: [CH2]C(O)CC=O + [CH2]O | 3.840
C-O: [CH2]CC(O)CC=O + [OH] | 4.117
C-H: O=[C]CC(O)CCO + [H] | 3.870
C-H: O=C[CH]C(O)CCO + [H] | 3.991
C-H: O=CC[C](O)CCO + [H] | 4.049
O-H: [O]C(CC=O)CCO + [H] | 4.658
C-H: O=CCC(O)[CH]CO + [H] | 4.363
C-H: O=CCC(O)C[CH]O + [H] | 3.991
O-H: [O]CCC(O)CC=O + [H] | 4.583